Isomers, calculated (isolated molecules, 298.15 K, from a machine-learned potential, ±0.3 kcal/mol)

C12H17N3O3S

isomer: enthalpy above the lowest of these (kcal/mol)
CC(=O)Nc1ccc2c(c1)[C@H](N)[C@H](S(N)(=O)=O)CC2: 0.0
CC(=O)Nc1ccc2c(c1)[C@H](N)[C@@H](S(N)(=O)=O)CC2: 0.9

C5H6N2O2

N#C[C@H]1C[C@H](N)C(=O)O1: 0.0
N#C[C@H]1C[C@@H](N)C(=O)O1: 0.6

C12H20N2O8S

C=C[C@H](O)N(N)[C@]1(C(=O)O)CO[C@H](S(=O)(=O)CCC(=O)OC)C1: 0.0
C=C[C@H](O)N(N)[C@@]1(C(=O)O)CO[C@@H](S(=O)(=O)CCC(=O)OC)C1: 3.7
C=C[C@H](O)N(N)[C@@]1(C(=O)O)CO[C@H](S(=O)(=O)CCC(=O)OC)C1: 3.9
C=C[C@H](O)N(N)[C@]1(C(=O)O)CO[C@@H](S(=O)(=O)CCC(=O)OC)C1: 5.1